One bond to hydrogen stretched or pressed: calculated positions (bohr) and forces (hartree/bohr, ±0.00018); atoms in the order of the SMILES, hydrogens last

molecule                  bond    relaxed length (bohr)  length (bohr)  force on H, away from its neighbour (hartree/bohr)  energy above the relaxed shape (hartree)
CC#CCSCN(C)C              C8–H17  2.057                  2.263          -0.0513                                             0.0059
C[S@@](=O)C[C@H](CF)CC=O  C9–H21  2.086                  2.503          -0.0677                                             0.0175

# CC#CCSCN(C)C

Positions:
C1 0.928 2.159 -7.124
C2 0.871 2.676 -4.415
C3 0.825 3.139 -2.183
C4 0.771 3.621 0.524
S5 -2.040 2.397 2.109
C6 -2.226 -0.849 0.874
N7 -0.879 -2.810 2.173
C8 1.840 -2.460 2.144
C9 -1.795 -3.225 4.723
H10 -0.931 2.454 -7.958
H11 2.260 3.409 -8.072
H12 1.498 0.218 -7.488
H13 0.714 5.645 0.889
H14 2.466 2.871 1.413
H15 -1.614 -0.753 -1.090
H16 -4.237 -1.279 0.924
H17 2.844 -4.356 2.865
H18 2.445 -0.901 3.376
H19 2.468 -2.068 0.223
H20 -3.822 -3.584 4.678
H21 -0.860 -4.876 5.517
H22 -1.439 -1.600 5.962

Forces:
C1 -0.0004 0.0007 -0.0004
C2 -0.0001 0.0000 0.0002
C3 0.0001 0.0002 0.0001
C4 -0.0001 -0.0005 0.0000
S5 0.0001 0.0002 0.0000
C6 0.0006 -0.0001 -0.0007
N7 0.0021 -0.0011 0.0013
C8 0.0185 -0.0387 0.0143
C9 -0.0007 -0.0002 -0.0002
H10 0.0005 -0.0002 0.0002
H11 -0.0002 -0.0002 0.0001
H12 0.0001 -0.0003 -0.0001
H13 0.0000 0.0003 0.0000
H14 0.0000 0.0000 0.0000
H15 -0.0001 0.0000 0.0002
H16 0.0000 0.0000 0.0000
H17 -0.0224 0.0432 -0.0163
H18 0.0008 -0.0018 0.0010
H19 0.0007 -0.0016 0.0004
H20 0.0003 0.0002 -0.0001
H21 0.0002 0.0000 -0.0001
H22 0.0000 0.0000 0.0001

# C[S@@](=O)C[C@H](CF)CC=O

Positions:
C1 0.270 -4.734 -1.783
S2 -2.082 -2.567 -2.904
O3 -4.285 -2.825 -1.178
C4 -0.465 0.342 -2.061
C5 -0.568 0.935 0.766
C6 -3.021 2.253 1.439
F7 -3.077 4.627 0.289
C8 1.678 2.551 1.567
C9 4.170 1.196 1.514
O10 4.429 -1.011 0.990
H11 1.975 -4.527 -2.912
H12 -0.533 -6.607 -2.036
H13 0.680 -4.383 0.199
H14 1.462 0.139 -2.753
H15 -1.391 1.835 -3.137
H16 -0.535 -0.825 1.841
H17 -4.638 1.181 0.774
H18 -3.155 2.561 3.471
H19 1.423 3.253 3.498
H20 1.840 4.246 0.396
H21 6.162 2.589 2.112

Forces:
C1 -0.0002 0.0005 0.0007
S2 -0.0001 0.0001 -0.0003
O3 0.0001 0.0001 0.0001
C4 -0.0005 -0.0002 0.0005
C5 0.0001 -0.0004 -0.0012
C6 0.0004 0.0003 0.0002
F7 0.0001 0.0001 -0.0001
C8 0.0028 0.0034 0.0016
C9 0.0493 0.0197 0.0110
O10 0.0013 0.0148 0.0039
H11 0.0004 -0.0001 -0.0003
H12 0.0000 -0.0002 0.0001
H13 -0.0001 -0.0002 -0.0003
H14 0.0004 0.0000 -0.0003
H15 0.0000 0.0002 0.0000
H16 -0.0001 -0.0005 0.0004
H17 -0.0001 -0.0003 -0.0002
H18 0.0000 0.0000 0.0002
H19 0.0005 -0.0001 -0.0003
H20 0.0003 -0.0003 0.0002
H21 -0.0547 -0.0366 -0.0159